Bond dissociation enthalpies (computed, gas phase, 298.15 K, some bonds left out, ±0.5 kcal/mol):

C#CC1NCCC1F:

bond: radicals formed, bond dissociation enthalpy (kcal/mol)
- C-H: C#C[C]1NCCC1F + [H] (hydrogen atom), 78.5
- C-H: C#CC1N[CH]CC1F + [H] (hydrogen atom), 93.8
- N-H: C#CC1[N]CCC1F + [H] (hydrogen atom), 94.4
- C-H: C#CC1NC[CH]C1F + [H] (hydrogen atom), 99.0
- C-H: C#CC1NCC[C]1F + [H] (hydrogen atom), 100.9
- C-C: [C]#C + FC1[CH]NCC1, 112.8
- C-F: C#CC1[CH]CCN1 + [F] (fluorine atom), 113.2
- C-H: [C]#CC1NCCC1F + [H] (hydrogen atom), 132.6

C#CC1OCCS1:

- C-H: C#C[C]1OCCS1 + [H] (hydrogen atom), 80.9
- C-H: C#CC1OC[CH]S1 + [H] (hydrogen atom), 92.8
- C-H: C#CC1O[CH]CS1 + [H] (hydrogen atom), 95.7
- C-C: [C]#C + [CH]1OCCS1, 113.7
- C-H: [C]#CC1OCCS1 + [H] (hydrogen atom), 131.8

C#CC1SCCC(C)S1:

- C-H: C#C[C]1SCCC(C)S1 + [H] (hydrogen atom), 79.3
- C-C: C#CC1S[CH]CCS1 + [CH3] (methyl radical), 84.0
- C-H: C#CC1SCC[C](C)S1 + [H] (hydrogen atom), 92.7
- C-H: C#CC1SC[CH]C(C)S1 + [H] (hydrogen atom), 95.6
- C-H: C#CC1SCCC([CH2])S1 + [H] (hydrogen atom), 100.4
- C-C: [C]#C + CC1CCS[CH]S1, 110.0
- C-H: [C]#CC1SCCC(C)S1 + [H] (hydrogen atom), 131.2

C#CC1SCCCC1N:

- C-H: C#C[C]1SCCCC1N + [H] (hydrogen atom), 84.9
- C-N: C#CC1[CH]CCCS1 + [NH2] (amino radical), 87.4
- C-H: C#CC1SCCC[C]1N + [H] (hydrogen atom), 91.8
- C-H: C#CC1S[CH]CCC1N + [H] (hydrogen atom), 94.3
- C-H: C#CC1SC[CH]CC1N + [H] (hydrogen atom), 98.0
- C-H: C#CC1SCC[CH]C1N + [H] (hydrogen atom), 100.4
- N-H: C#CC1SCCCC1[NH] + [H] (hydrogen atom), 101.4
- C-C: [C]#C + NC1[CH]SCCC1, 118.4
- C-H: [C]#CC1SCCCC1N + [H] (hydrogen atom), 131.9

C#CC=CC1CCCC1:

- C-H: C#CC=C[C]1CCCC1 + [H] (hydrogen atom), 77.6
- C-H: C#CC=CC1C[CH]CC1 + [H] (hydrogen atom), 96.6
- C-H: C#CC=CC1[CH]CCC1 + [H] (hydrogen atom), 96.7
- C-C: [CH]=CC#C + [CH]1CCCC1, 100.8
- C-H: C#C[C]=CC1CCCC1 + [H] (hydrogen atom), 101.9
- C-H: C#CC=[C]C1CCCC1 + [H] (hydrogen atom), 110.0
- C-H: [C]#CC=CC1CCCC1 + [H] (hydrogen atom), 129.4
- C-C: [C]#C + [CH]=CC1CCCC1, 139.1

C#CCC1CNC1C:

- C-C: C#C[CH2] + CC1[CH]CN1, 81.3
- C-C: C#CCC1[CH]NC1 + [CH3] (methyl radical), 86.3
- C-H: C#C[CH]C1CNC1C + [H] (hydrogen atom), 88.0
- C-H: C#CCC1CN[C]1C + [H] (hydrogen atom), 93.2
- C-H: C#CCC1[CH]NC1C + [H] (hydrogen atom), 93.6
- N-H: C#CCC1C[N]C1C + [H] (hydrogen atom), 94.1
- C-H: C#CCC1CNC1[CH2] + [H] (hydrogen atom), 100.9
- C-H: C#CC[C]1CNC1C + [H] (hydrogen atom), 101.2
- C-C: [C]#C + [CH2]C1CNC1C, 124.0
- C-H: [C]#CCC1CNC1C + [H] (hydrogen atom), 133.1

C#CCCOC1CCC1:

- C-C: C#C[CH2] + [CH2]OC1CCC1, 76.0
- C-O: C#CC[CH2] + [O]C1CCC1, 85.5
- C-O: C#CCC[O] + [CH]1CCC1, 89.4
- C-H: C#C[CH]COC1CCC1 + [H] (hydrogen atom), 90.2
- C-H: C#CC[CH]OC1CCC1 + [H] (hydrogen atom), 96.1
- C-H: C#CCCO[C]1CCC1 + [H] (hydrogen atom), 96.2
- C-H: C#CCCOC1C[CH]C1 + [H] (hydrogen atom), 100.5
- C-H: C#CCCOC1[CH]CC1 + [H] (hydrogen atom), 101.5
- C-C: [C]#C + [CH2]COC1CCC1, 125.9
- C-H: [C]#CCCOC1CCC1 + [H] (hydrogen atom), 133.3

C#CCOc1ncon1:

- C-O: C#C[CH2] + [O]c1ncon1, 59.3
- C-H: C#C[CH]Oc1ncon1 + [H] (hydrogen atom), 88.2
- C-O: C#CC[O] + [c]1ncon1, 110.9
- C-H: C#CCOc1n[c]on1 + [H] (hydrogen atom), 119.1
- C-C: [C]#C + [CH2]Oc1ncon1, 121.4
- C-H: [C]#CCOc1ncon1 + [H] (hydrogen atom), 134.1